Proton affinities (calculated, isolated molecules, 298.15 K, machine-learned potential, ±2 kJ/mol)

**CN=C(Cc1ccc(F)cc1)C(C)(C)C**

ion formed: atom; proton affinity (kJ/mol)
- C[NH+]=C(Cc1ccc(F)cc1)C(C)(C)C: N; 983

**OCc1ccc2cccnc2c1**

- OCc1ccc2ccc[nH+]c2c1: N; 967
- [OH2+]Cc1ccc2cccnc2c1: O; 801

**CC(=O)C(=O)COC(F)(F)F**

- CC(=[OH+])C(=O)COC(F)(F)F: O; 769
- CC(=O)C(=[OH+])COC(F)(F)F: O; 753

**FC(F)(F)Oc1ccnc(Cc2ccccc2)n1**

- FC(F)(F)Oc1cc[nH+]c(Cc2ccccc2)n1: N; 926
- FC(F)(F)Oc1ccnc(Cc2ccccc2)[nH+]1: N; 899
- FC(F)(F)[OH+]c1ccnc(Cc2ccccc2)n1: O; 678

**O=[N+]([O-])NCCC(F)(F)F**

- O=[N+]([O-])[NH2+]CCC(F)(F)F: N; 767

**CC(=O)c1ccc(N)[nH]1**

- CC(=O)c1ccc([NH3+])[nH]1: N; 846

**CC(C)(C)c1cccc(OCc2ccccc2)c1**

- CC(C)(C)c1cccc([OH+]Cc2ccccc2)c1: O; 832

**CC(=O)Nc1cccnc1Cl**

- CC(=O)Nc1ccc[nH+]c1Cl: N; 909
- CC(=[OH+])Nc1cccnc1Cl: O; 860

**C#CC(O)C(=O)OCC=O**

- C#CC(O)C(=[OH+])OCC=O: O; 827
- C#CC([OH2+])C(=O)OCC=O: O; 806
- C#CC(O)C(=O)[OH+]CC=O: O; 759

**Nc1ccc(-c2ccc([N+](=O)[O-])s2)cc1**

- [NH3+]c1ccc(-c2ccc([N+](=O)[O-])s2)cc1: N; 855